Calculated reaction enthalpies from bond strengths (isolated molecules, 298.15 K, bond dissociation enthalpies in kJ/mol, ±1.9 kJ/mol)

CCOC(=O)CC + O -> CCOO + CCC=O: ΔH 357.1 kJ/mol
  broken: O-C in CCOC(=O)CC 418.9, O-H in O 496.4
  formed: O-O in CCOO 184.5, C-H in CCC=O 373.7

CCOC(=O)CC(F)(F)F + ClCl -> O=C(CC(F)(F)F)OCCCl + Cl: ΔH -111.4 kJ/mol
  broken: C-H in CCOC(=O)CC(F)(F)F 430.7, Cl-Cl in ClCl 242.0
  formed: C-Cl in O=C(CC(F)(F)F)OCCCl 353.0, H-Cl in Cl 431.1

CCOC(=O)CCO + [H][H] -> CC + O=C(O)CCO: ΔH -70.5 kJ/mol
  broken: C-O in CCOC(=O)CCO 382.5, H-H in [H][H] 435.4
  formed: C-H in CC 422.8, O-H in O=C(O)CCO 465.6